# Conformers of COC(=O)[C@@H](Br)C(=O)N(/C=N/O)c1onnc1OC (calculated, gas phase, atoms numbered as in the SMILES, hydrogens last, machine-learned potential, ±0.1 kcal/mol)

conformer  shape                                                                                        ΔE (kcal/mol)
1          C1-O2-C3-O4 -4°; O2-C3-C5-Br6 169°; C3-C5-C7-O8 -22°; C5-C7-N9-C10 177°; C7-N9-C10-N11 176°  0.00
2          C1-O2-C3-O4 -6°; O2-C3-C5-Br6 -166°; C3-C5-C7-O8 107°; C5-C7-N9-C10 13°; C7-N9-C10-N11 39°   3.49
3          C1-O2-C3-O4 1°; O2-C3-C5-Br6 85°; C3-C5-C7-O8 -130°; C5-C7-N9-C10 8°; C7-N9-C10-N11 36°      3.74
4          C1-O2-C3-O4 1°; O2-C3-C5-Br6 83°; C3-C5-C7-O8 -128°; C5-C7-N9-C10 8°; C7-N9-C10-N11 32°      4.51
5          C1-O2-C3-O4 -5°; O2-C3-C5-Br6 -164°; C3-C5-C7-O8 110°; C5-C7-N9-C10 7°; C7-N9-C10-N11 40°    4.54